# Computed proton affinities (isolated molecules, 298.15 K, ±0.5 kcal/mol)

## N#CC1CCC(F)CC1

ion formed	atom	proton affinity (kcal/mol)
[NH+]#CC1CCC(F)CC1	N	192.2

## NC(=O)C1CCC(CO)CC1

ion formed	atom	proton affinity (kcal/mol)
NC(=[OH+])C1CCC(CO)CC1	O	217.7

## NC1CCC(C(F)(F)F)CC1

ion formed	atom	proton affinity (kcal/mol)
[NH3+]C1CCC(C(F)(F)F)CC1	N	217.3

## NC1CCC(Cc2ccccc2)CC1

ion formed	atom	proton affinity (kcal/mol)
[NH3+]C1CCC(Cc2ccccc2)CC1	N	224.7

## NC1CCC(S)CC1

ion formed	atom	proton affinity (kcal/mol)
[NH3+]C1CCC(S)CC1	N	222.0
NC1CCC([SH2+])CC1	S	197.4

## NCC1CCC(C(F)(F)F)CC1

ion formed	atom	proton affinity (kcal/mol)
[NH3+]CC1CCC(C(F)(F)F)CC1	N	217.3

## NCC1CCC(Cc2ccccc2)CC1

ion formed	atom	proton affinity (kcal/mol)
[NH3+]CC1CCC(Cc2ccccc2)CC1	N	226.8

## NCC1CCC(Cl)CC1

ion formed	atom	proton affinity (kcal/mol)
[NH3+]CC1CCC(Cl)CC1	N	221.1

## O=C(O)C1CCC(C2CC2)CC1

ion formed	atom	proton affinity (kcal/mol)
OC(=[OH+])C1CCC(C2CC2)CC1	O	196.8